Enthalpies of homolysis, computed (gas phase, 298.15 K, some bonds left out, ±0.6 kcal/mol)

**CS(=O)(=O)COC(=O)C(N)C1CC1**

bond	radicals formed	enthalpy of homolysis (kcal/mol)
C-H	CS(=O)(=O)COC(=O)C(N)C1[CH]C1 + [H] (hydrogen atom)	109.2
C-H	CS(=O)(=O)COC(=O)C(N)[C]1CC1 + [H] (hydrogen atom)	107.2
C-H	[CH2]S(=O)(=O)COC(=O)C(N)C1CC1 + [H] (hydrogen atom)	104.7
N-H	CS(=O)(=O)COC(=O)C([NH])C1CC1 + [H] (hydrogen atom)	102.9
C-H	CS(=O)(=O)[CH]OC(=O)C(N)C1CC1 + [H] (hydrogen atom)	100.7
C-O	CS(=O)(=O)C[O] + NC([C]=O)C1CC1	100.1
C-C	CS(=O)(=O)CO[C]=O + N[CH]C1CC1	87.7
C-C	CS(=O)(=O)COC(=O)[CH]N + [CH]1CC1	78.9
C-H	CS(=O)(=O)COC(=O)[C](N)C1CC1 + [H] (hydrogen atom)	77.2
C-N	CS(=O)(=O)COC(=O)[CH]C1CC1 + [NH2] (amino radical)	76.5
C-S	[CH3] (methyl radical) + NC(C(=O)OC[S](=O)=O)C1CC1	72.3
C-S	C[S](=O)=O + [CH2]OC(=O)C(N)C1CC1	67.8

**NC(=O)c1cc(CO)on1**

bond	radicals formed	enthalpy of homolysis (kcal/mol)
C-H	NC(=O)c1[c]c(CO)on1 + [H] (hydrogen atom)	123.3
N-H	[NH]C(=O)c1cc(CO)on1 + [H] (hydrogen atom)	116.4
C-C	NC(=O)c1c[c]on1 + [CH2]O	107.2
O-H	NC(=O)c1cc(C[O])on1 + [H] (hydrogen atom)	106.2
C-C	N[C]=O + OCc1c[c]no1	106.2
C-N	[NH2] (amino radical) + O=[C]c1cc(CO)on1	103.9
C-H	NC(=O)c1cc([CH]O)on1 + [H] (hydrogen atom)	83.8
C-O	[CH2]c1cc(C(N)=O)no1 + [OH] (hydroxyl radical)	79.7

**CC(=O)C(N)C(=O)OCS(C)(=O)=O**

bond	radicals formed	enthalpy of homolysis (kcal/mol)
C-H	[CH2]S(=O)(=O)COC(=O)C(N)C(C)=O + [H] (hydrogen atom)	105.1
N-H	CC(=O)C([NH])C(=O)OCS(C)(=O)=O + [H] (hydrogen atom)	101.6
C-O	CC(=O)C(N)[C]=O + CS(=O)(=O)C[O]	100.6
C-H	CC(=O)C(N)C(=O)O[CH]S(C)(=O)=O + [H] (hydrogen atom)	99.9
C-H	[CH2]C(=O)C(N)C(=O)OCS(C)(=O)=O + [H] (hydrogen atom)	96.5
C-C	[CH3] (methyl radical) + CS(=O)(=O)COC(=O)C(N)[C]=O	87.3
C-N	CC(=O)[CH]C(=O)OCS(C)(=O)=O + [NH2] (amino radical)	80.0
C-S	CC(=O)C(N)C(=O)OC[S](=O)=O + [CH3] (methyl radical)	72.7
C-H	CC(=O)[C](N)C(=O)OCS(C)(=O)=O + [H] (hydrogen atom)	70.6
C-S	[CH2]OC(=O)C(N)C(C)=O + C[S](=O)=O	67.9
C-C	C[C]=O (acetyl radical) + CS(=O)(=O)COC(=O)[CH]N	62.0

**CSC(=O)CC(=O)c1ccco1**

bond	radicals formed	enthalpy of homolysis (kcal/mol)
C-H	CSC(=O)CC(=O)c1[c]cco1 + [H] (hydrogen atom)	121.2
C-H	CSC(=O)CC(=O)c1c[c]co1 + [H] (hydrogen atom)	120.3
C-H	CSC(=O)CC(=O)c1cc[c]o1 + [H] (hydrogen atom)	119.8
C-C	CSC(=O)C[C]=O + [c]1ccco1	107.4
C-H	[CH2]SC(=O)CC(=O)c1ccco1 + [H] (hydrogen atom)	95.8
C-H	CSC(=O)[CH]C(=O)c1ccco1 + [H] (hydrogen atom)	92.3
C-C	[CH2]C(=O)SC + O=[C]c1ccco1	78.9
C-S	[CH3] (methyl radical) + O=C([S])CC(=O)c1ccco1	78.1
C-S	C[S] + O=[C]CC(=O)c1ccco1	74.8
C-C	CS[C]=O + [CH2]C(=O)c1ccco1	74.8

**C=CCNC(=O)c1cccc(Br)c1**

bond	radicals formed	enthalpy of homolysis (kcal/mol)
C-H	C=CCNC(=O)c1cc[c]c(Br)c1 + [H] (hydrogen atom)	114.2
C-H	C=CCNC(=O)c1c[c]cc(Br)c1 + [H] (hydrogen atom)	112.9
C-H	C=CCNC(=O)c1[c]c(Br)ccc1 + [H] (hydrogen atom)	112.1
C-H	C=CCNC(=O)c1[c]ccc(Br)c1 + [H] (hydrogen atom)	111.6
C-H	[CH]=CCNC(=O)c1cccc(Br)c1 + [H] (hydrogen atom)	111.1
C-H	C=[C]CNC(=O)c1cccc(Br)c1 + [H] (hydrogen atom)	109.4
N-H	C=CC[N]C(=O)c1cccc(Br)c1 + [H] (hydrogen atom)	106.9
C-C	C=CCN[C]=O + Brc1c[c]ccc1	100.8
C-N	C=CC[NH] + O=[C]c1cccc(Br)c1	97.0
C-C	[CH]=C (vinyl radical) + [CH2]NC(=O)c1cccc(Br)c1	93.5
C-Br	C=CCNC(=O)c1c[c]ccc1 + [Br] (bromine atom)	81.9
C-N	[CH2]C=C (allyl radical) + [NH]C(=O)c1cccc(Br)c1	79.9
C-H	C=C[CH]NC(=O)c1cccc(Br)c1 + [H] (hydrogen atom)	79.3

**CCC(C)(CB(O)O)C1CCC(NC(=O)CSC)N1**

bond	radicals formed	enthalpy of homolysis (kcal/mol)
O-H	CCC(C)(CB([O])O)C1CCC(NC(=O)CSC)N1 + [H] (hydrogen atom)	113.1
N-H	CCC(C)(CB(O)O)C1CCC([N]C(=O)CSC)N1 + [H] (hydrogen atom)	108.4
C-B	[CH2]C(C)(CC)C1CCC(NC(=O)CSC)N1 + O[B]O	103.1
C-H	[CH2]C(CC)(CB(O)O)C1CCC(NC(=O)CSC)N1 + [H] (hydrogen atom)	101.6
C-H	[CH2]CC(C)(CB(O)O)C1CCC(NC(=O)CSC)N1 + [H] (hydrogen atom)	100.6
C-N	CCC(C)(CB(O)O)C1CCC([NH])N1 + CSC[C]=O	98.5
C-H	C[CH]C(C)(CB(O)O)C1CCC(NC(=O)CSC)N1 + [H] (hydrogen atom)	98.3
C-H	CCC(C)(CB(O)O)C1C[CH]C(NC(=O)CSC)N1 + [H] (hydrogen atom)	98.0
N-H	CCC(C)(CB(O)O)C1CCC(NC(=O)CSC)[N]1 + [H] (hydrogen atom)	97.9
C-H	CCC(C)(CB(O)O)C1[CH]CC(NC(=O)CSC)N1 + [H] (hydrogen atom)	97.4
C-N	CCC(C)(CB(O)O)C1CC[CH]N1 + CSCC([NH])=O	94.3
C-H	[CH2]SCC(=O)NC1CCC(C(C)(CC)CB(O)O)N1 + [H] (hydrogen atom)	93.1
C-H	CCC(C)(CB(O)O)[C]1CCC(NC(=O)CSC)N1 + [H] (hydrogen atom)	90.4
C-H	CCC(C)(CB(O)O)C1CCC(NC(=O)[CH]SC)N1 + [H] (hydrogen atom)	89.9
C-H	CCC(C)([CH]B(O)O)C1CCC(NC(=O)CSC)N1 + [H] (hydrogen atom)	89.7
C-C	[CH3] (methyl radical) + [CH2]C(C)(CB(O)O)C1CCC(NC(=O)CSC)N1	89.2
C-H	CCC(C)(CB(O)O)C1CC[C](NC(=O)CSC)N1 + [H] (hydrogen atom)	88.6
C-C	[CH2]C (ethyl radical) + CSCC(=O)NC1CCC([C](C)CB(O)O)N1	81.2
C-C	CC[C](C)C1CCC(NC(=O)CSC)N1 + [CH2]B(O)O	81.0
C-C	CCC(C)(CB(O)O)C1CCC(N[C]=O)N1 + [CH2]SC	80.8
C-C	CC[C](CB(O)O)C1CCC(NC(=O)CSC)N1 + [CH3] (methyl radical)	79.6
C-C	CC[C](C)CB(O)O + CSCC(=O)NC1CC[CH]N1	78.4
C-S	CCC(C)(CB(O)O)C1CCC(NC(=O)C[S])N1 + [CH3] (methyl radical)	72.9
C-S	[CH2]C(=O)NC1CCC(C(C)(CC)CB(O)O)N1 + C[S]	68.9